Conformers of C#Cc1ccc(C(C)=O)o1 (calculated, isolated molecules, atoms numbered as in the SMILES, hydrogens last, from a machine-learned potential, ±0.4 kJ/mol):

conformer  shape             energy above the lowest (kJ/mol)
1          C5-C6-C7-C8 179°  0.00
2          C5-C6-C7-C8 0°    6.86